Vibrations of CC(C)c1ccnc(C(C)C)n1, C10H16N2 (computed, gas phase, harmonic)

Harmonic vibrations (cm^-1): 21, 39, 99, 127, 132, 225, 228, 235, 258, 274, 280, 308, 317, 331, 462, 480, 486, 586, 613, 716, 719, 829, 856, 860, 913, 936, 937, 947, 979, 980, 1005, 1008, 1080, 1115, 1136, 1139, 1139, 1184, 1196, 1215, 1248, 1271, 1349, 1358, 1380, 1390, 1396, 1398, 1409, 1414, 1439, 1483, 1492, 1494, 1497, 1500, 1507, 1508, 1522, 1524, 1608, 1625, 3035, 3036, 3037, 3038, 3044, 3077, 3112, 3114, 3115, 3116, 3118, 3123, 3124, 3127, 3171, 3206
Zero-point energy: 154.1 kcal/mol
Entropy at 298.15 K (vibrations below 60 cm^-1 counted as 60): 462.4 J/(mol K)
Rotational constants (GHz): 1.289, 0.695, 0.559